## Computed proton affinities of NCc1cocc1O (gas phase, 298.15 K, ±1.9 kJ/mol)

ion formed: atom; proton affinity (kJ/mol)
- [NH3+]Cc1cocc1O: N; 918.5